Enthalpies of isomers (calculated, isolated molecules, 298.15 K)

C7H11ClO (±0.8 kJ/mol)

| isomer | relative enthalpy (kJ/mol) |
| --- | --- |
| Cl[C@H]1C[C@H](C2CC2)CO1 | 0 |
| Cl[C@H]1C[C@@H](C2CC2)CO1 | 2 |

C8H8N6O (±3 kJ/mol)

| isomer | relative enthalpy (kJ/mol) |
| --- | --- |
| O=C(Nc1ccccn1)Nc1c[nH]nn1 | 63 |
| O=C(Nc1ccncc1)Nc1cn[nH]n1 | 83 |
| NNc1ncc(C(N)=O)c2ncncc12 | 62 |
| Nc1nnnn1C(=O)Nc1ccccc1 | 99 |
| NNc1ccc(C(=O)c2c[nH]nn2)nc1 | 268 |
| O=C(Nc1ccccc1)Nc1nn[nH]n1 | 99 |
| O=C(Nc1ccnnc1)Nc1cn[nH]c1 | 170 |
| O=C(Nc1ccccn1)Nc1nnc[nH]1 | 0 |
| O=C(Nc1cccnc1)Nc1ncn[nH]1 | 20 |

C9H12N2O2S (±1 kJ/mol)

| isomer | relative enthalpy (kJ/mol) |
| --- | --- |
| C[C@H]1CC[C@@H](OC(=O)c2ncns2)C1 | 1 |
| C[C@H]1CC[C@H](OC(=O)c2ncns2)C1 | 0 |